Heats of reaction (calculated, gas phase, 298.15 K, from a machine-learned potential, ±0.7 kcal/mol)

reaction	reaction enthalpy (kcal/mol)	ΔG (kcal/mol)	log10 K
OC(Cl)Cc1ccccc1 + chlorine (ClCl) → OC(Cl)Cc1cccc(Cl)c1 + hydrogen chloride (Cl)	-29.2	-28.6	21.0
COc1cccc(C(=O)CC(N)=O)c1 + chlorine (ClCl) → NC(=O)CC(=O)c1cccc(OCCl)c1 + hydrogen chloride (Cl)	-30.1	-29.3	21.4
CC(=O)Nc1ccccc1O + chlorine (ClCl) → O=C(CCl)Nc1ccccc1O + hydrogen chloride (Cl)	-26.4	-25.2	18.5
Cc1ccc(CC(O)CN)cc1 + chlorine (ClCl) → NCC(O)Cc1ccc(CCl)cc1 + hydrogen chloride (Cl)	-27.3	-25.6	18.7
c1onc2c1CCCC2 + chlorine (ClCl) → Clc1onc2c1CCCC2 + hydrogen chloride (Cl)	-27.4	-27.0	19.8
OCCc1c[nH]nn1 → O=CCc1c[nH]nn1 + hydrogen ([H][H])	19.0	9.8	-7.2
C=CC(N)SC=CCC#N + methane (C) → hydrogen cyanide (C#N) + C=CC(N)SC=CCC	8.6	7.9	-5.8
CCC1CCCC(Cl)N1 + chlorine (ClCl) → CC(Cl)C1CCCC(Cl)N1 + hydrogen chloride (Cl)	-31.8	-30.9	22.6